Heats of reaction (calculated, isolated molecules, 298.15 K, machine-learned potential, ±1 kcal/mol)

reaction	type	heat of reaction (kcal/mol)	Gibbs energy of reaction (kcal/mol)	log10 K
Fc1ccsc1CNC12CCCCCC1SCOC2 + hydrogen peroxide, OO -> O=S1COCC2(NCc3sccc3F)CCCCCC12 + water, O	oxidation of the sulfur atom with hydrogen peroxide	-46.3	-44.5	32.6